Computed positions (Å) and forces (eV/Å, ±0.009), distorted molecules. Atoms in the order of the SMILES, hydrogens last

CC(=O)N[C@](N)(C#N)CC(=O)O:

Energy above the relaxed shape: 1.516 eV

atom	x (Å)	y (Å)	z (Å)	Fx (eV/Å)	Fy (eV/Å)	Fz (eV/Å)
C1	0.280	2.942	-1.107	2.539	-1.345	-1.318
C2	-0.568	1.870	-0.625	-3.849	-3.171	1.716
O3	-1.805	2.034	-0.265	4.678	-0.720	-1.319
N4	0.046	0.557	-0.575	-4.080	2.119	0.509
C5	-0.700	-0.504	0.167	1.172	-1.914	-2.982
N6	-2.030	-0.829	-0.435	4.736	6.235	-3.280
C7	-0.721	-0.239	1.578	-0.490	0.483	1.826
N8	-0.783	-0.102	2.731	0.153	-0.075	-0.586
C9	0.153	-1.839	-0.076	-0.188	1.379	2.587
C10	1.544	-1.650	0.533	2.018	0.316	-1.502
O11	2.343	-0.725	0.226	-2.317	-2.777	1.405
O12	1.909	-2.737	1.303	-2.995	1.329	-1.743
H13	1.231	2.477	-1.634	-1.924	1.177	0.907
H14	0.609	3.463	-0.234	0.236	0.758	0.350
H15	-0.306	3.532	-1.773	-0.062	0.720	-0.390
H16	1.033	0.478	-0.628	0.823	-0.152	0.155
H17	-2.444	-1.474	0.042	-3.208	-4.646	3.735
H18	-2.502	0.070	-0.425	-0.544	-0.306	0.005
H19	-0.346	-2.662	0.451	0.158	0.222	-0.264
H20	0.193	-2.019	-1.117	0.151	-0.057	-0.997
H21	2.742	-2.502	1.599	2.994	0.429	1.187

O/C=C/c1cccc(Cc2ccccc2)c1:

Energy above the relaxed shape: 0.294 eV

atom	x (Å)	y (Å)	z (Å)	Fx (eV/Å)	Fy (eV/Å)	Fz (eV/Å)
O1	2.852	-0.713	4.626	-0.037	0.000	-0.008
C2	1.642	-0.775	4.009	0.037	0.003	0.049
C3	1.402	-0.478	2.728	-0.001	0.012	-0.049
C4	0.084	-0.547	2.092	0.022	-0.005	0.002
C5	-1.111	-0.500	2.823	-0.086	-0.038	-0.326
C6	-2.333	-0.586	2.175	-0.895	-0.137	-1.443
C7	-2.467	-0.711	0.748	6.215	0.388	3.280
C8	-1.218	-0.739	0.039	-1.699	-0.028	0.115
C9	-1.261	-0.882	-1.463	0.117	-0.012	-0.092
C10	-0.398	0.119	-2.192	-0.027	-0.010	-0.017
C11	-0.552	1.486	-1.957	0.030	0.024	-0.026
C12	0.226	2.415	-2.636	-0.031	-0.015	0.038
C13	1.177	1.989	-3.559	0.017	-0.002	-0.013
C14	1.341	0.631	-3.797	0.001	0.008	0.011
C15	0.557	-0.296	-3.116	0.019	0.014	-0.010
C16	0.006	-0.655	0.703	-0.323	0.012	0.115
H17	3.504	-0.382	4.002	-0.002	-0.007	-0.010
H18	0.875	-1.114	4.689	0.003	-0.001	0.006
H19	2.234	-0.192	2.092	-0.003	-0.008	0.005
H20	-1.084	-0.369	3.896	-0.043	-0.001	-0.003
H21	-3.248	-0.540	2.748	0.019	0.016	0.179
H22	-3.348	-0.764	0.288	-3.335	-0.193	-1.741
H23	-0.943	-1.889	-1.740	0.004	0.002	-0.020
H24	-2.296	-0.781	-1.796	0.034	-0.001	0.001
H25	-1.280	1.820	-1.229	-0.014	0.005	0.008
H26	0.094	3.470	-2.442	0.000	-0.002	-0.002
H27	1.785	2.711	-4.085	-0.002	0.000	-0.004
H28	2.079	0.291	-4.510	0.011	-0.005	-0.009
H29	0.689	-1.354	-3.303	-0.001	-0.016	-0.005
H30	0.921	-0.669	0.123	-0.029	-0.004	-0.028